## Vibrations, computed (gas phase, harmonic)

### CC(=O)[C@@H](CN)C[N+](=O)[O-], C5H10N2O3

Frequencies (harmonic, cm-1): 54, 63, 79, 108, 157, 180, 213, 244, 280, 336, 429, 461, 485, 556, 634, 684, 721, 811, 869, 884, 948, 959, 982, 1011, 1072, 1083, 1155, 1180, 1199, 1252, 1289, 1330, 1363, 1383, 1400, 1421, 1428, 1476, 1484, 1488, 1526, 1605, 1674, 1770, 3014, 3039, 3047, 3100, 3121, 3128, 3165, 3199, 3508, 3592
Zero-point energy: 4.441 eV
Entropy at 298.15 K (vibrations below 60 cm^-1 counted as 60): 432.8 J/(mol K)
Rotational constants (GHz): 2.187, 0.886, 0.759

### CC(=O)[C@@H](CN)Cc1ccc(F)cc1, C11H14FNO

Frequencies (harmonic, cm-1): 30, 48, 61, 65, 112, 156, 173, 198, 226, 289, 317, 338, 355, 376, 423, 426, 475, 512, 562, 592, 644, 655, 724, 758, 792, 832, 848, 864, 872, 918, 924, 957, 982, 988, 994, 1036, 1052, 1077, 1114, 1143, 1177, 1184, 1195, 1218, 1237, 1264, 1297, 1319, 1327, 1348, 1371, 1384, 1409, 1435, 1451, 1473, 1482, 1491, 1512, 1552, 1643, 1650, 1659, 1763, 2992, 3025, 3044, 3051, 3075, 3115, 3118, 3164, 3170, 3189, 3213, 3213, 3507, 3593
Zero-point energy: 6.337 eV
Entropy at 298.15 K (vibrations below 60 cm^-1 counted as 60): 492.2 J/(mol K)
Rotational constants (GHz): 1.590, 0.330, 0.289

### CC(=O)C[C@@H](CN)CCCO, C8H17NO2

Frequencies (harmonic, cm-1): 15, 37, 78, 91, 120, 146, 152, 190, 208, 287, 296, 313, 325, 355, 435, 473, 494, 536, 541, 625, 740, 804, 825, 842, 864, 894, 940, 953, 979, 1023, 1045, 1072, 1110, 1115, 1132, 1152, 1161, 1192, 1208, 1247, 1262, 1302, 1317, 1357, 1384, 1386, 1394, 1402, 1409, 1418, 1421, 1434, 1450, 1474, 1480, 1487, 1493, 1502, 1513, 1667, 1767, 3010, 3012, 3017, 3020, 3037, 3038, 3047, 3050, 3068, 3072, 3083, 3088, 3117, 3166, 3506, 3594, 3791
Zero-point energy: 6.822 eV
Entropy at 298.15 K (vibrations below 60 cm^-1 counted as 60): 477.7 J/(mol K)
Rotational constants (GHz): 1.110, 0.852, 0.525

### CC(=O)C[C@@H](CN)COC(F)(F)F, C7H12F3NO2

Frequencies (harmonic, cm-1): 11, 27, 48, 67, 102, 124, 134, 154, 176, 224, 239, 288, 330, 352, 433, 440, 468, 512, 530, 609, 624, 627, 696, 819, 830, 842, 880, 904, 950, 971, 1007, 1043, 1047, 1094, 1126, 1159, 1176, 1190, 1221, 1232, 1269, 1295, 1303, 1313, 1340, 1390, 1400, 1415, 1428, 1439, 1460, 1474, 1486, 1517, 1527, 1662, 1773, 2988, 3026, 3043, 3046, 3080, 3086, 3090, 3114, 3154, 3164, 3513, 3602
Zero-point energy: 5.400 eV
Entropy at 298.15 K (vibrations below 60 cm^-1 counted as 60): 503.6 J/(mol K)
Rotational constants (GHz): 0.859, 0.538, 0.388

### CC(=O)C[C@@H](CN)C[Si](C)(C)C, C9H21NOSi

Frequencies (harmonic, cm-1): 15, 46, 50, 79, 124, 149, 152, 155, 158, 165, 173, 194, 212, 219, 234, 262, 276, 308, 338, 379, 414, 485, 503, 597, 618, 667, 677, 702, 704, 718, 775, 798, 826, 847, 858, 863, 872, 884, 918, 984, 989, 1045, 1052, 1093, 1120, 1166, 1172, 1218, 1228, 1272, 1287, 1288, 1295, 1305, 1341, 1378, 1385, 1406, 1425, 1452, 1458, 1460, 1462, 1466, 1473, 1474, 1476, 1482, 1487, 1516, 1656, 1766, 2985, 2994, 3021, 3024, 3025, 3025, 3036, 3040, 3043, 3053, 3081, 3102, 3106, 3107, 3108, 3109, 3110, 3116, 3162, 3496, 3587
Zero-point energy: 7.862 eV
Entropy at 298.15 K (vibrations below 60 cm^-1 counted as 60): 549.2 J/(mol K)
Rotational constants (GHz): 1.220, 0.432, 0.382

### CC(=O)C[C@@H](CN)NC(C)=O, C7H14N2O2

Frequencies (harmonic, cm-1): 19, 49, 63, 83, 106, 131, 150, 177, 193, 273, 294, 365, 385, 423, 442, 513, 561, 579, 623, 680, 712, 791, 840, 882, 930, 949, 982, 1002, 1026, 1030, 1056, 1062, 1127, 1162, 1193, 1235, 1250, 1263, 1319, 1338, 1377, 1394, 1407, 1415, 1433, 1467, 1479, 1482, 1489, 1492, 1508, 1541, 1660, 1730, 1764, 3019, 3041, 3055, 3057, 3064, 3084, 3110, 3121, 3140, 3147, 3164, 3513, 3584, 3605
Zero-point energy: 5.865 eV
Entropy at 298.15 K (vibrations below 60 cm^-1 counted as 60): 474.4 J/(mol K)
Rotational constants (GHz): 1.345, 0.856, 0.677